**Heats of reaction (calculated, isolated molecules, 298.15 K, ±1.5 to 3 kJ/mol)**

reaction: type; reaction enthalpy (kJ/mol); Gibbs energy of reaction (kJ/mol); log10 K
- FC(F)Nc1cnns1 + O[N+](=O)[O-] ⇌ O=[N+]([O-])c1nnsc1NC(F)F + O: nitration of the aromatic ring with nitric acid; -117.6; -109.5; 19.2
- FC(F)Nc1cnns1 + ClCl ⇌ FC(F)Nc1snnc1Cl + Cl: chlorination of the aromatic ring; -115.6; -112.2; 19.6
- FC(F)Nc1cnns1 + ClCl ⇌ FC(F)(Cl)Nc1cnns1 + Cl: chlorination of a saturated carbon; -113.7; -108.8; 19.1
- C#CCCC(=O)F + ClCl ⇌ C#CCC(Cl)C(=O)F + Cl: chlorination of a saturated carbon; -98.0; -94.8; 16.6
- C#CCCC(=O)F + C ⇌ C#CCC + CC(=O)F: exchange of groups with methane; 7.8; -0.2; 0.0
- C#CCCC(=O)F + ClCl ⇌ C#CC(Cl)CC(=O)F + Cl: chlorination of a saturated carbon; -103.1; -100.0; 17.5
- C#CCCC(=O)F + [H][H] ⇌ C=CCCC(=O)F: hydrogenation of the C#C bond to C=C; -169.3; -131.4; 23.0
- C#CCCC(=O)F + C ⇌ C#CCCC + O=CF: exchange of groups with methane; 42.2; 35.7; -6.3
- CC(C#N)S(C)=O + ClCl ⇌ CS(=O)C(C#N)CCl + Cl: chlorination of a saturated carbon; -104.0; -101.7; 17.8
- CC(C#N)S(C)=O + O ⇌ CC(C(N)=O)S(C)=O: addition of water to the C≡N bond; -95.7; -45.8; 8.0
- CC(C#N)S(C)=O + ClCl ⇌ CC(C#N)S(=O)CCl + Cl: chlorination of a saturated carbon; -99.5; -96.7; 16.9
- CC(C#N)S(C)=O + C ⇌ C#N + CC(C)S(C)=O: exchange of groups with methane; 28.3; 26.4; -4.6
- O=CCC[N+](=O)[O-] + CN ⇌ CN=CCC[N+](=O)[O-] + O: imine formation with methylamine; -26.2; -20.1; 3.5
- O=CCC[N+](=O)[O-] + C#N ⇌ N#CC(O)CC[N+](=O)[O-]: addition of hydrogen cyanide to the carbonyl group; -51.9; -6.5; 1.1
- O=CCC[N+](=O)[O-] + C ⇌ C=O + CCC[N+](=O)[O-]: exchange of groups with methane; 39.7; 34.2; -6.0
- O=CCC[N+](=O)[O-] + OO ⇌ O=C(O)CC[N+](=O)[O-] + O: oxidation of the C(=O)-H group with hydrogen peroxide; -371.3; -365.3; 64.0
- O=CCC[N+](=O)[O-] + O ⇌ O=[N+]([O-])CCC(O)O: hydration of the carbonyl group; -34.1; 15.5; -2.7
- O=CCC[N+](=O)[O-] + [H][H] ⇌ O=[N+]([O-])CCCO: hydrogenation of the C=O bond; -75.6; -40.0; 7.0
- O=CCC[N+](=O)[O-] + 3 [H][H] ⇌ NCCC=O + 2 O: reduction of the nitro group with hydrogen; -436.8; -421.5; 73.8
- O=CCC[N+](=O)[O-] + NO ⇌ O=[N+]([O-])CCC=NO + O: oxime formation; -54.0; -47.6; 8.3
- C1CC2COC2O1 + ClCl ⇌ ClC12CCOC1OC2 + Cl: chlorination of a saturated carbon; -125.8; -123.6; 21.7
- C1CC2COC2O1 + ClCl ⇌ ClC12OCCC1CO2 + Cl: chlorination of a saturated carbon; -133.8; -131.3; 23.0
- C#Cc1ccnc(F)c1 + [H][H] ⇌ C=Cc1ccnc(F)c1: hydrogenation of the C#C bond to C=C; -176.0; -139.7; 24.5
- C#Cc1ccnc(F)c1 + O[N+](=O)[O-] ⇌ C#Cc1cc(F)ncc1[N+](=O)[O-] + O: nitration of the aromatic ring with nitric acid; -95.1; -89.5; 15.7
- C#Cc1ccnc(F)c1 + ClCl ⇌ C#Cc1ccnc(F)c1Cl + Cl: chlorination of the aromatic ring; -105.6; -103.4; 18.1
- C#Cc1ccnc(F)c1 + O[N+](=O)[O-] ⇌ C#Cc1ccnc(F)c1[N+](=O)[O-] + O: nitration of the aromatic ring with nitric acid; -78.5; -74.3; 13.0
- C#Cc1ccnc(F)c1 + ClCl ⇌ C#Cc1cc(F)nc(Cl)c1 + Cl: chlorination of the aromatic ring; -122.8; -120.7; 21.2
- C#Cc1ccnc(F)c1 + C ⇌ C#C + Cc1ccnc(F)c1: exchange of groups with methane; 24.7; 21.9; -3.8
- OOCS + [H][H] ⇌ OCS + O: reduction of the hydroperoxide with hydrogen; -315.6; -325.3; 57.0
- OOCS + ClCl ⇌ OOC(S)Cl + Cl: chlorination of a saturated carbon; -117.1; -115.5; 20.2
- OOCS + CSC ⇌ OCS + CS(C)=O: oxidation of dimethyl sulfide by the hydroperoxide; -188.0; -186.9; 32.7
- OOCS ⇌ O=CS + O: loss of water from the hydroperoxide; -262.7; -307.5; 53.9
- OOCC=CC1CC1 + C ⇌ C=CCOO + CC1CC1: exchange of groups with methane; 24.1; 14.7; -2.6
- OOCC=CC1CC1 + CSC ⇌ OCC=CC1CC1 + CS(C)=O: oxidation of dimethyl sulfide by the hydroperoxide; -186.2; -186.1; 32.6
- OOCC=CC1CC1 + C=CC=C ⇌ OOCC1CC=CCC1C1CC1: Diels-Alder reaction with 1,3-butadiene; -164.7; -101.3; 17.8
- OOCC=CC1CC1 + C ⇌ CC=CC1CC1 + COO: exchange of groups with methane; 22.3; 11.7; -2.1
- OOCC=CC1CC1 + ClCl ⇌ OOCC=CC1(Cl)CC1 + Cl: chlorination of a saturated carbon; -119.7; -117.4; 20.6
- OOCC=CC1CC1 + Cl ⇌ OOCC(Cl)CC1CC1: addition of hydrogen chloride to the C=C bond; -62.1; -18.1; 3.2
- OOCC=CC1CC1 + Br ⇌ OOCC(Br)CC1CC1: addition of hydrogen bromide to the C=C bond; -68.8; -23.6; 4.1
- OOCC=CC1CC1 + Cl ⇌ OOCCC(Cl)C1CC1: addition of hydrogen chloride to the C=C bond; -66.3; -17.4; 3.0
- C=C(CC#N)C1CC1 + O ⇌ C=C(CC(N)=O)C1CC1: addition of water to the C≡N bond; -73.8; -27.5; 4.8
- C=C(CC#N)C1CC1 + [H][H] ⇌ C=C(CC#N)C(C)C: opening of the three-membered ring with hydrogen; -152.2; -119.1; 20.9
- C=C(CC#N)C1CC1 + Br ⇌ N#CCC(CBr)C1CC1: addition of hydrogen bromide to the C=C bond; -70.3; -24.6; 4.3
- C=C(CC#N)C1CC1 + BrBr ⇌ N#CCC(Br)(CBr)C1CC1: addition of bromine to the C=C bond; -115.8; -65.3; 11.4
- C=C(CC#N)C1CC1 + [H][H] ⇌ C=C(CC#N)CCC: opening of the three-membered ring with hydrogen; -149.8; -117.1; 20.5
- C=C(CC#N)C1CC1 + ClCl ⇌ C=C(C(Cl)C#N)C1CC1 + Cl: chlorination of a saturated carbon; -96.6; -93.8; 16.4
- C=C(CC#N)C1CC1 + [H][H] ⇌ CC(CC#N)C1CC1: hydrogenation of the C=C bond; -126.3; -89.3; 15.6
- C=C(CC#N)C1CC1 + Cl ⇌ N#CCC(CCl)C1CC1: addition of hydrogen chloride to the C=C bond; -61.3; -16.0; 2.8
- CC(C)C(C)N + C ⇌ CC + CC(C)CN: exchange of groups with methane; 20.6; 15.7; -2.7
- CC(C)C(C)N + ClCl ⇌ CC(C)C(C)(N)Cl + Cl: chlorination of a saturated carbon; -156.5; -151.7; 26.6
- CC(C)C(C)N + C ⇌ CC(C)N + CCC: exchange of groups with methane; 12.9; 5.2; -0.9
- CC(C)C(C)N + ClCl ⇌ CC(N)C(C)CCl + Cl: chlorination of a saturated carbon; -122.6; -120.9; 21.2
- OCC1CN(O)CCO1 + ClCl ⇌ OCC1(Cl)CN(O)CCO1 + Cl: chlorination of a saturated carbon; -139.1; -135.1; 23.7
- OCC1CN(O)CCO1 + C ⇌ CC1CN(O)CCO1 + CO: exchange of groups with methane; 25.4; 16.5; -2.9
- OCC1CN(O)CCO1 ⇌ C=C1CN(O)CCO1 + O: loss of water; 37.4; -10.0; 1.8
- OCC1CN(O)CCO1 ⇌ O=CC1CN(O)CCO1 + [H][H]: loss of hydrogen from the alcohol; 86.6; 47.8; -8.4
- OCC1CN(O)CCO1 + ClCl ⇌ OCC1OCCN(O)C1Cl + Cl: chlorination of a saturated carbon; -129.4; -126.5; 22.2
- CS(=O)(=O)CC=NCO + C ⇌ C=NCO + CCS(C)(=O)=O: exchange of groups with methane; 30.1; 21.4; -3.8
- CS(=O)(=O)CC=NCO + [H][H] ⇌ CS(=O)(=O)CCNCO: hydrogenation of the C=N bond; -97.4; -55.3; 9.7
- CS(=O)(=O)CC=NCO + C ⇌ CC=NCO + CS(C)(=O)=O: exchange of groups with methane; 7.5; -0.3; 0.1
- CS(=O)(=O)CC=NCO + ClCl ⇌ CS(=O)(=O)CC=NC(O)Cl + Cl: chlorination of a saturated carbon; -139.0; -135.5; 23.7
- CS(=O)(=O)CC=NCO ⇌ CS(=O)(=O)CC=NC=O + [H][H]: loss of hydrogen from the alcohol; 58.8; 22.1; -3.9
- CS(=O)(=O)CC=NCO + ClCl ⇌ O=S(=O)(CCl)CC=NCO + Cl: chlorination of a saturated carbon; -95.0; -91.3; 16.0